Geometry, computed (gas phase, Å, at the energy minimum)

28
C10H12O4S2
H 4.5067 1.0233 -0.2112
O -2.4688 -3.4668 1.8934
C -1.4636 -0.0570 0.9846
H -2.1588 0.4080 1.6751
H -1.0590 -1.9310 0.0128
H -4.9053 -3.1257 0.5204
S 2.8986 0.4890 -1.8482
H -1.1450 2.5310 1.4493
H 2.3883 3.1435 -0.9076
C 0.6391 0.2851 -0.3445
C -4.0917 -2.5383 0.1000
C 0.6228 2.9931 0.3265
H -4.4619 -1.5965 -0.2938
C 4.1898 0.1086 -0.7040
H 5.0015 -0.3059 -1.2981
O -3.6538 -1.3265 2.3526
C 1.6241 2.4988 -0.4977
H 0.6719 -0.7554 -0.6362
C 1.6206 1.1420 -0.8154
C -0.3640 2.1406 0.8103
O 2.4258 -0.7454 -2.4016
C -1.6742 -1.3397 0.6773
O 3.3623 1.5460 -2.6963
H 0.6034 4.0418 0.5844
H -3.5678 -3.1116 -0.6597
H 3.8266 -0.6235 0.0115
C -0.3773 0.7841 0.4757
S -2.9905 -2.2117 1.4405

Structure: CS(=O)(=O)/C=C/c1cccc(S(C)(=O)=O)c1

45
C16H22FN3O2S
H -0.5601 1.9270 0.0829
H 4.4768 -0.2678 0.5504
C 2.3889 0.0046 1.0891
H -5.7847 -1.1334 -0.4796
N 1.5497 -0.6718 -1.0862
C 0.9790 1.9777 1.5518
C 1.0177 -1.6303 -2.0119
H 5.0169 1.8502 1.4601
C -0.9208 0.2616 1.4037
H 1.0963 -0.0986 -3.5535
C -4.3661 0.4625 -0.2583
C 3.8988 0.1232 1.3962
H 4.1788 -0.4258 2.2902
H -2.1586 -2.1026 1.5826
H 0.3833 -1.6536 -4.0703
N 1.9555 1.3449 0.6543
H 1.7713 -2.3798 -2.2341
C -4.0234 -1.7592 0.5860
C 0.4814 -0.9422 -3.2510
C -4.8213 -0.8375 -0.0897
C -3.1174 0.8414 0.2354
C -1.5572 -1.4221 -2.3411
N 4.0523 1.5655 1.5735
H -2.3490 -0.9888 -1.7378
H -0.2393 -0.4487 0.9307
O 2.4316 -2.2490 0.2844
H -0.8725 0.0572 2.4776
H 1.1505 1.6883 2.5957
F -2.1564 -2.1594 -3.3423
H 1.8491 -0.2876 1.9906
S -0.4593 -2.5077 -1.3739
O -0.7968 -0.4174 -2.8912
H 1.1864 0.2722 -1.0648
C -2.7828 -1.3775 1.0759
H 3.0284 3.1633 0.6225
C -2.3066 -0.0732 0.9038
C -0.4612 1.6889 1.1447
C 3.1982 2.0949 0.5151
H -4.3659 -2.7753 0.7226
H -4.9758 1.1869 -0.7798
H -1.1135 2.3783 1.6878
H -2.7819 1.8572 0.0841
C 2.1300 -1.0880 0.0664
H 3.6136 1.8972 -0.4835
H 1.1359 3.0542 1.4907

Structure: O=C(N[C@@H]1CO[C@@H](F)S1)[C@H]1CNCN1CCCc1ccccc1

45
C16H22FN3O2S
H 3.5654 -2.2379 -3.8987
F 2.0913 -1.3362 -2.9122
S 2.6953 -3.8117 -2.2717
C -0.1484 0.4314 0.2123
C -1.2233 3.8113 0.4984
N 1.8426 -2.5070 -0.0855
H -0.7120 1.0198 0.9528
C -0.5572 2.3152 -1.4311
H 3.2284 -4.0423 0.0600
O 4.1350 -1.6600 -2.0425
H -3.2411 2.3384 -1.7771
N -0.2921 -1.0011 0.4607
H 5.1222 -2.9197 -0.7532
C 0.4878 -1.4606 1.6141
H -4.9547 3.4561 -0.4027
H -1.5878 0.4275 -1.3844
N -1.8059 -1.7653 2.1285
H 4.2516 -1.5599 0.0058
H -0.1754 3.9164 0.7501
O 2.5762 -2.5565 2.0590
H -1.8864 5.0390 2.1283
H -4.2851 4.8095 1.5605
H 0.0835 0.3033 -1.9053
C -3.9098 3.5543 -0.1429
C 4.2139 -2.3190 -0.7708
H -0.4732 -3.3649 2.0302
C 2.9916 -3.2082 -0.5972
C -3.5345 4.3165 0.9594
H 0.9060 0.6898 0.3355
H -0.7394 2.5101 -2.4892
H 1.1326 -2.1215 -0.6929
C -1.5860 3.0419 -0.6056
C -2.1878 4.4451 1.2769
H -1.9097 -0.9144 2.6703
C 1.7434 -2.2188 1.2294
H -2.3906 -0.6247 0.4527
H 0.8063 -0.6217 2.2417
C -2.9425 2.9243 -0.9163
C -1.6926 -1.4157 0.7217
C -0.4952 -2.3419 2.4102
C 3.1916 -2.1854 -2.8804
H -0.2750 -2.3614 3.4725
H 0.4372 2.7057 -1.2040
C -0.5789 0.8026 -1.1961
H -1.9173 -2.3026 0.1288

Structure: O=C(N[C@@H]1CO[C@H](F)S1)[C@@H]1CNCN1CCCc1ccccc1

39
C12H21N3O3
C -1.1700 -0.6405 0.9398
C 0.0686 -0.8447 1.8035
H 4.6741 -1.3094 -0.1096
H -2.9034 0.6548 0.8806
H 0.4789 1.5763 0.0869
N -0.9166 2.9291 -2.3261
H -1.5714 -1.6439 0.7480
H 0.5201 0.1159 2.0572
H -0.1786 2.6401 -2.9377
C -1.0687 2.3914 -1.0957
N 1.4948 -1.0539 -0.1748
H 0.1591 0.5677 -2.8067
C 0.1453 -2.0010 -2.0241
H -1.4680 3.7346 -2.5600
C -0.7859 -0.1306 -0.4442
H -0.6598 -1.7754 -2.7235
H -2.9501 -0.5489 2.1535
H -1.3275 0.6816 3.4906
H 1.9398 -1.9146 1.6744
C 2.7771 -1.1737 -0.6557
H -1.3661 2.5272 1.3753
N 3.7597 -1.4406 0.2884
H -0.2070 -1.3413 2.7366
O -0.9524 2.1482 2.1669
C 0.4358 -0.7923 -1.1567
O 3.0606 -1.0615 -1.8377
H 1.0329 -2.2830 -2.5862
C -1.8455 1.1774 2.6692
C -0.1463 1.2537 -0.7453
O -1.9218 2.8184 -0.3238
H 0.6159 -2.6768 0.8245
H 3.6520 -1.0179 1.1940
H 1.7143 0.8656 -1.9939
C -2.2924 0.1536 1.6340
C 0.6822 0.5662 -1.8491
C 1.0705 -1.7063 1.0605
H -2.7369 1.6519 3.0930
H -0.1694 -2.8493 -1.4135
H -1.6438 -0.2481 -1.1126

Structure: C[C@@]12C[C@@H](C(N)=O)[C@@H]1[C@H](CCO)CCN2C(N)=O

23
C8H12ClNO
C -0.6305 2.1637 0.4475
H -1.8509 0.1654 -1.0946
H -1.6265 2.4133 0.0966
H -0.6815 1.9519 1.5115
H 1.1085 0.0662 1.2142
H 1.3926 -2.3243 -1.7641
C -1.6571 -0.5207 0.8619
H -0.9813 -2.0962 -1.5687
H 2.4297 0.0646 -1.5311
N -1.1048 -1.5596 1.5356
O -2.5866 0.1279 1.3078
C -1.0123 -0.1659 -0.4794
C 0.9881 -1.4642 -1.2435
H 2.7753 -0.9883 -0.1845
H 0.1592 1.3755 -1.3555
H -1.5300 -1.8422 2.3996
Cl 0.3678 3.6410 0.2641
C 1.2973 0.5332 0.2437
C 1.9641 -0.4658 -0.6947
H -0.4120 -2.1407 1.1025
C -0.0261 1.0145 -0.3395
C -0.3379 -1.3333 -1.1465
H 1.9548 1.3840 0.4171

Structure: NC(=O)[C@@H]1C=CCC[C@@H]1CCl

23
C8H12ClNO
H 0.8372 -0.9795 -2.3487
C 0.1990 -1.4915 -1.6352
H 1.0670 3.1602 -2.1940
C -0.5812 -1.5548 0.7772
C -0.2379 1.2344 1.0634
O 2.0703 1.0979 -1.2316
C 0.2572 -0.8328 -0.2704
H -0.3507 0.9978 3.1313
H 1.3110 -0.8806 0.0229
C -0.1211 0.6438 -0.3217
H -0.5395 2.8066 -1.6623
C -0.2920 -1.0027 2.1672
C -0.2955 0.4969 2.1726
H -1.6396 -1.4250 0.5416
H -1.0287 -1.3713 2.8829
H -0.3750 -2.6261 0.7443
C 0.9101 1.4425 -1.1131
H 0.4914 -2.5358 -1.5720
Cl -1.4551 -1.4861 -2.3381
N 0.4412 2.6049 -1.6393
H -0.2620 2.3152 1.1344
H 0.6797 -1.3612 2.5198
H -1.0858 0.7472 -0.8311

Structure: NC(=O)[C@@H]1C=CCC[C@H]1CCl